Computed conformers (isolated molecules, atoms numbered as in the SMILES, hydrogens last, machine-learned potential, ±0.1 kcal/mol):

**c1cnn(CC[C@@H]2C[C@H]3CCCC[C@@H]3N2)c1**

conformer: shape | relative energy (kcal/mol)
1: N3-N4-C5-C6 -91°; N4-C5-C6-C7 57°; C5-C6-C7-C8 171°; C8 on C9 equatorial; N15 on C14 equatorial | 0.00
2: N3-N4-C5-C6 78°; N4-C5-C6-C7 59°; C5-C6-C7-C8 178°; C8 on C9 equatorial; N15 on C14 equatorial | 1.88
3: N3-N4-C5-C6 100°; N4-C5-C6-C7 -62°; C5-C6-C7-C8 -169°; C8 on C9 equatorial; N15 on C14 equatorial; hydrogen bond N15-H···N3 2.30 Å | 1.97
4: N3-N4-C5-C6 76°; N4-C5-C6-C7 -178°; C5-C6-C7-C8 59°; C8 on C9 equatorial; N15 on C14 equatorial | 2.38
5: N3-N4-C5-C6 -62°; N4-C5-C6-C7 -77°; C5-C6-C7-C8 179°; C8 on C9 equatorial; N15 on C14 equatorial | 2.99

**c1cnn(CC[C@@H]2C[C@H]3CCCC[C@H]3N2)c1**

1: N3-N4-C5-C6 77°; N4-C5-C6-C7 59°; C5-C6-C7-C8 178°; C8 on C9 axial; N15 on C14 equatorial | 0.00
2: N3-N4-C5-C6 68°; N4-C5-C6-C7 63°; C5-C6-C7-C8 -78°; C8 on C9 axial; N15 on C14 equatorial | 1.00
3: N3-N4-C5-C6 73°; N4-C5-C6-C7 179°; C5-C6-C7-C8 180°; C8 on C9 axial; N15 on C14 equatorial | 1.52
4: N3-N4-C5-C6 95°; N4-C5-C6-C7 -58°; C5-C6-C7-C8 -65°; C8 on C9 axial; N15 on C14 equatorial | 1.53
5: N3-N4-C5-C6 -111°; N4-C5-C6-C7 71°; C5-C6-C7-C8 53°; C8 on C9 axial; N15 on C14 equatorial | 2.12

**CCNC(=O)NC(C)(C)C**

1: C1-C2-N3-C4 75°; C2-N3-C4-O5 12°; N3-C4-N6-C7 -170°; C4-N6-C7-C8 177° | 0.00
2: C1-C2-N3-C4 83°; C2-N3-C4-O5 -9°; N3-C4-N6-C7 169°; C4-N6-C7-C8 -176° | 0.51
3: C1-C2-N3-C4 175°; C2-N3-C4-O5 -11°; N3-C4-N6-C7 170°; C4-N6-C7-C8 -176° | 0.54
4: C1-C2-N3-C4 -171°; C2-N3-C4-O5 161°; N3-C4-N6-C7 -170°; C4-N6-C7-C8 176° | 1.24
5: C1-C2-N3-C4 65°; C2-N3-C4-O5 -158°; N3-C4-N6-C7 170°; C4-N6-C7-C8 -177° | 1.42